Enthalpies of homolysis of CC(=O)COc1cccc(C(C)C)c1 (calculated, gas phase, 298.15 K, machine-learned potential, ±0.6 kcal/mol)

bond: radicals formed | enthalpy of homolysis (kcal/mol)
C-O: [CH2]C(C)=O + CC(C)c1cccc([O])c1 | 59.9
C-C: C[CH]c1cccc(OCC(C)=O)c1 + methyl radical, [CH3] | 76.8
C-C: acetyl radical, C[C]=O + [CH2]Oc1cccc(C(C)C)c1 | 80.6
C-C: methyl radical, [CH3] + CC(C)c1cccc(OC[C]=O)c1 | 86.6
C-H: CC(=O)[CH]Oc1cccc(C(C)C)c1 + hydrogen atom, [H] | 86.7
C-H: C[C](C)c1cccc(OCC(C)=O)c1 + hydrogen atom, [H] | 86.8
C-H: [CH2]C(=O)COc1cccc(C(C)C)c1 + hydrogen atom, [H] | 96.0
C-C: CC(=O)COc1c[c]ccc1 + isopropyl radical, C[CH]C | 101.3
C-O: CC(=O)C[O] + CC(C)c1c[c]ccc1 | 101.5
C-H: [CH2]C(C)c1cccc(OCC(C)=O)c1 + hydrogen atom, [H] | 101.7
C-H: CC(=O)COc1[c]c(C(C)C)ccc1 + hydrogen atom, [H] | 111.9
C-H: CC(=O)COc1c[c]cc(C(C)C)c1 + hydrogen atom, [H] | 112.5
C-H: CC(=O)COc1cc[c]c(C(C)C)c1 + hydrogen atom, [H] | 113.5
C-H: CC(=O)COc1[c]ccc(C(C)C)c1 + hydrogen atom, [H] | 113.9